Enthalpies of homolysis (computed, isolated molecules, 298.15 K, from a machine-learned potential, ±2 kJ/mol)

**CC(C)CC=CN**

{"bond": "C-C", "radicals_formed": "methyl radical ([CH3]) + C[CH]CC=CN", "enthalpy_of_homolysis_kj_per_mol": 372}
{"bond": "C-C", "radicals_formed": "isopropyl radical (C[CH]C) + [CH2]C=CN", "enthalpy_of_homolysis_kj_per_mol": 294}
{"bond": "C-C", "radicals_formed": "[CH2]C(C)C + [CH]=CN", "enthalpy_of_homolysis_kj_per_mol": 426}
{"bond": "C-N", "radicals_formed": "[CH]=CCC(C)C + amino radical ([NH2])", "enthalpy_of_homolysis_kj_per_mol": 425}
{"bond": "C-H", "radicals_formed": "[CH2]C(C)CC=CN + hydrogen atom ([H])", "enthalpy_of_homolysis_kj_per_mol": 425}
{"bond": "C-H", "radicals_formed": "C[C](C)CC=CN + hydrogen atom ([H])", "enthalpy_of_homolysis_kj_per_mol": 408}
{"bond": "C-H", "radicals_formed": "CC(C)[CH]C=CN + hydrogen atom ([H])", "enthalpy_of_homolysis_kj_per_mol": 353}
{"bond": "C-H", "radicals_formed": "CC(C)C[C]=CN + hydrogen atom ([H])", "enthalpy_of_homolysis_kj_per_mol": 460}
{"bond": "C-H", "radicals_formed": "CC(C)CC=[C]N + hydrogen atom ([H])", "enthalpy_of_homolysis_kj_per_mol": 446}
{"bond": "N-H", "radicals_formed": "CC(C)CC=C[NH] + hydrogen atom ([H])", "enthalpy_of_homolysis_kj_per_mol": 361}

**Oc1cccnc1Cc1ccccc1**

{"bond": "C-O", "radicals_formed": "hydroxyl radical ([OH]) + [c]1cccnc1Cc1ccccc1", "enthalpy_of_homolysis_kj_per_mol": 472}
{"bond": "C-C", "radicals_formed": "Oc1[c]nccc1 + benzyl radical ([CH2]c1ccccc1)", "enthalpy_of_homolysis_kj_per_mol": 367}
{"bond": "C-C", "radicals_formed": "[CH2]c1ncccc1O + phenyl radical ([c]1ccccc1)", "enthalpy_of_homolysis_kj_per_mol": 390}
{"bond": "O-H", "radicals_formed": "[O]c1cccnc1Cc1ccccc1 + hydrogen atom ([H])", "enthalpy_of_homolysis_kj_per_mol": 367}
{"bond": "C-H", "radicals_formed": "Oc1[c]ccnc1Cc1ccccc1 + hydrogen atom ([H])", "enthalpy_of_homolysis_kj_per_mol": 478}
{"bond": "C-H", "radicals_formed": "Oc1c[c]cnc1Cc1ccccc1 + hydrogen atom ([H])", "enthalpy_of_homolysis_kj_per_mol": 473}
{"bond": "C-H", "radicals_formed": "Oc1cc[c]nc1Cc1ccccc1 + hydrogen atom ([H])", "enthalpy_of_homolysis_kj_per_mol": 453}
{"bond": "C-H", "radicals_formed": "Oc1cccnc1[CH]c1ccccc1 + hydrogen atom ([H])", "enthalpy_of_homolysis_kj_per_mol": 350}
{"bond": "C-H", "radicals_formed": "Oc1cccnc1Cc1[c]cccc1 + hydrogen atom ([H])", "enthalpy_of_homolysis_kj_per_mol": 471}
{"bond": "C-H", "radicals_formed": "Oc1cccnc1Cc1c[c]ccc1 + hydrogen atom ([H])", "enthalpy_of_homolysis_kj_per_mol": 471}
{"bond": "C-H", "radicals_formed": "Oc1cccnc1Cc1cc[c]cc1 + hydrogen atom ([H])", "enthalpy_of_homolysis_kj_per_mol": 473}

**N#CCC=S**

{"bond": "C-C", "radicals_formed": "[C]#N + [CH2]C=S", "enthalpy_of_homolysis_kj_per_mol": 408}
{"bond": "C-C", "radicals_formed": "[CH2]C#N + [CH]=S", "enthalpy_of_homolysis_kj_per_mol": 314}
{"bond": "C-H", "radicals_formed": "N#C[CH]C=S + hydrogen atom ([H])", "enthalpy_of_homolysis_kj_per_mol": 325}
{"bond": "C-H", "radicals_formed": "N#CC[C]=S + hydrogen atom ([H])", "enthalpy_of_homolysis_kj_per_mol": 390}

**CSc1cccc(OCS(C)(=O)=O)c1**

{"bond": "C-S", "radicals_formed": "methyl radical ([CH3]) + CS(=O)(=O)COc1cccc([S])c1", "enthalpy_of_homolysis_kj_per_mol": 288}
{"bond": "C-S", "radicals_formed": "C[S] + CS(=O)(=O)COc1c[c]ccc1", "enthalpy_of_homolysis_kj_per_mol": 366}
{"bond": "C-O", "radicals_formed": "CSc1c[c]ccc1 + CS(=O)(=O)C[O]", "enthalpy_of_homolysis_kj_per_mol": 430}
{"bond": "C-O", "radicals_formed": "CSc1cccc([O])c1 + [CH2]S(C)(=O)=O", "enthalpy_of_homolysis_kj_per_mol": 275}
{"bond": "C-S", "radicals_formed": "[CH2]Oc1cccc(SC)c1 + C[S](=O)=O", "enthalpy_of_homolysis_kj_per_mol": 280}
{"bond": "C-S", "radicals_formed": "CSc1cccc(OC[S](=O)=O)c1 + methyl radical ([CH3])", "enthalpy_of_homolysis_kj_per_mol": 303}
{"bond": "C-H", "radicals_formed": "[CH2]Sc1cccc(OCS(C)(=O)=O)c1 + hydrogen atom ([H])", "enthalpy_of_homolysis_kj_per_mol": 398}
{"bond": "C-H", "radicals_formed": "CSc1[c]ccc(OCS(C)(=O)=O)c1 + hydrogen atom ([H])", "enthalpy_of_homolysis_kj_per_mol": 477}
{"bond": "C-H", "radicals_formed": "CSc1c[c]cc(OCS(C)(=O)=O)c1 + hydrogen atom ([H])", "enthalpy_of_homolysis_kj_per_mol": 472}
{"bond": "C-H", "radicals_formed": "CSc1cc[c]c(OCS(C)(=O)=O)c1 + hydrogen atom ([H])", "enthalpy_of_homolysis_kj_per_mol": 480}
{"bond": "C-H", "radicals_formed": "CSc1cccc(O[CH]S(C)(=O)=O)c1 + hydrogen atom ([H])", "enthalpy_of_homolysis_kj_per_mol": 407}
{"bond": "C-H", "radicals_formed": "[CH2]S(=O)(=O)COc1cccc(SC)c1 + hydrogen atom ([H])", "enthalpy_of_homolysis_kj_per_mol": 441}
{"bond": "C-H", "radicals_formed": "CSc1[c]c(OCS(C)(=O)=O)ccc1 + hydrogen atom ([H])", "enthalpy_of_homolysis_kj_per_mol": 470}

**C=CC=C(CC(C)=O)C(=O)C(F)(F)F**

{"bond": "C-C", "radicals_formed": "vinyl radical ([CH]=C) + [CH]=C(CC(C)=O)C(=O)C(F)(F)F", "enthalpy_of_homolysis_kj_per_mol": 489}
{"bond": "C-C", "radicals_formed": "C=CC=[C]C(=O)C(F)(F)F + [CH2]C(C)=O", "enthalpy_of_homolysis_kj_per_mol": 407}
{"bond": "C-C", "radicals_formed": "[CH2]C(=CC=C)C(=O)C(F)(F)F + acetyl radical (C[C]=O)", "enthalpy_of_homolysis_kj_per_mol": 288}
{"bond": "C-C", "radicals_formed": "C=CC=C(C[C]=O)C(=O)C(F)(F)F + methyl radical ([CH3])", "enthalpy_of_homolysis_kj_per_mol": 357}
{"bond": "C-C", "radicals_formed": "C=CC=[C]CC(C)=O + O=[C]C(F)(F)F", "enthalpy_of_homolysis_kj_per_mol": 417}
{"bond": "C-C", "radicals_formed": "C=CC=C([C]=O)CC(C)=O + F[C](F)F", "enthalpy_of_homolysis_kj_per_mol": 348}
{"bond": "C-F", "radicals_formed": "C=CC=C(CC(C)=O)C(=O)[C](F)F + fluorine atom ([F])", "enthalpy_of_homolysis_kj_per_mol": 495}
{"bond": "C-H", "radicals_formed": "[CH]=CC=C(CC(C)=O)C(=O)C(F)(F)F + hydrogen atom ([H])", "enthalpy_of_homolysis_kj_per_mol": 468}
{"bond": "C-H", "radicals_formed": "C=[C]C=C(CC(C)=O)C(=O)C(F)(F)F + hydrogen atom ([H])", "enthalpy_of_homolysis_kj_per_mol": 400}
{"bond": "C-H", "radicals_formed": "C=C[C]=C(CC(C)=O)C(=O)C(F)(F)F + hydrogen atom ([H])", "enthalpy_of_homolysis_kj_per_mol": 424}
{"bond": "C-H", "radicals_formed": "C=CC=C([CH]C(C)=O)C(=O)C(F)(F)F + hydrogen atom ([H])", "enthalpy_of_homolysis_kj_per_mol": 343}
{"bond": "C-H", "radicals_formed": "[CH2]C(=O)CC(=CC=C)C(=O)C(F)(F)F + hydrogen atom ([H])", "enthalpy_of_homolysis_kj_per_mol": 400}

**ON=Cc1ccno1**

{"bond": "N-O", "radicals_formed": "hydroxyl radical ([OH]) + [N]=Cc1ccno1", "enthalpy_of_homolysis_kj_per_mol": 270}
{"bond": "C-C", "radicals_formed": "[CH]=NO + [c]1ccno1", "enthalpy_of_homolysis_kj_per_mol": 494}
{"bond": "O-H", "radicals_formed": "[O]N=Cc1ccno1 + hydrogen atom ([H])", "enthalpy_of_homolysis_kj_per_mol": 349}
{"bond": "C-H", "radicals_formed": "ON=[C]c1ccno1 + hydrogen atom ([H])", "enthalpy_of_homolysis_kj_per_mol": 450}
{"bond": "C-H", "radicals_formed": "ON=Cc1[c]cno1 + hydrogen atom ([H])", "enthalpy_of_homolysis_kj_per_mol": 510}
{"bond": "C-H", "radicals_formed": "ON=Cc1c[c]no1 + hydrogen atom ([H])", "enthalpy_of_homolysis_kj_per_mol": 491}